Computed bonds broken and formed (gas phase, 298.15 K, bond dissociation enthalpies in kcal/mol, from a machine-learned potential, ±0.6 kcal/mol)

CC(=O)ON1CCC(S(C)(=O)=O)C1 + BrBr (bromine) → CC(=O)OBr + CS(=O)(=O)C1CCN(Br)C1; broken O-N in CC(=O)ON1CCC(S(C)(=O)=O)C1 53.0, Br-Br in BrBr (bromine) 46.0; formed O-Br in CC(=O)OBr 42.5, N-Br in CS(=O)(=O)C1CCN(Br)C1 45.9; ΔH 99.0 - 88.4 = 10.6 kcal/mol